Geometry and vibrations, calculated (isolated molecules, Å, at the energy minimum)

CC(=O)CC/C=C/c1ccco1, C10H12O2:

Vibrational wavenumbers, cm⁻¹: 31, 38, 55, 95, 110, 135, 157, 246, 297, 344, 361, 424, 473, 484, 599, 605, 677, 744, 747, 767, 802, 829, 864, 878, 899, 924, 951, 959, 988, 1028, 1034, 1055, 1098, 1116, 1181, 1188, 1212, 1234, 1250, 1295, 1319, 1333, 1367, 1384, 1404, 1427, 1461, 1473, 1484, 1487, 1534, 1610, 1716, 1777, 3024, 3041, 3050, 3071, 3109, 3111, 3152, 3164, 3178, 3258, 3269, 3292
Zero-point energy: 123.9 kcal/mol
Entropy at 298.15 K (vibrations below 60 cm^-1 counted as 60): 460.3 J/(mol K)
Rotational constants (GHz): 1.983, 0.411, 0.393

24
C10H12O2
C 1.580 -2.179 1.964
H 0.681 0.472 1.660
H -0.984 1.502 -2.095
C -2.054 1.586 -0.242
C -3.313 1.081 -0.894
H -4.096 0.957 -0.153
H 1.317 -1.918 2.974
H 1.097 2.670 -1.137
C 2.102 -3.422 1.488
C 1.006 -0.002 0.742
C 1.471 -1.362 0.878
C 0.941 0.673 -0.412
C 2.270 -3.267 0.152
C -0.967 2.088 -1.174
H -3.101 0.118 -1.363
O 1.892 -2.021 -0.240
H 1.247 0.177 -1.328
H 2.321 -4.306 2.058
H 2.632 -3.913 -0.625
O -1.919 1.602 0.961
H -1.252 3.107 -1.455
C 0.417 2.069 -0.530
H 0.352 2.528 0.455
H -3.639 1.759 -1.683

COC(=O)/C=C/[C@@H](C=O)OC, C7H10O4:

Vibrational wavenumbers, cm⁻¹: 35, 65, 91, 95, 122, 155, 180, 193, 216, 226, 266, 305, 344, 364, 486, 601, 701, 739, 761, 811, 874, 942, 988, 1004, 1027, 1057, 1092, 1184, 1186, 1188, 1205, 1227, 1259, 1271, 1319, 1345, 1371, 1411, 1479, 1484, 1496, 1499, 1508, 1523, 1714, 1780, 1797, 2913, 2928, 3014, 3067, 3102, 3148, 3157, 3171, 3182, 3232
Zero-point energy: 104.2 kcal/mol
Entropy at 298.15 K (vibrations below 60 cm^-1 counted as 60): 463.0 J/(mol K)
Rotational constants (GHz): 2.551, 0.449, 0.410

21
C7H10O4
H -0.372 2.920 2.760
H 0.867 3.582 1.675
O -1.923 -2.286 -0.655
H 2.068 0.997 1.112
H 1.291 2.304 2.847
C 0.804 -0.048 -0.224
C 0.513 2.684 2.179
H -1.172 -0.211 0.501
H -2.187 -3.319 -2.435
O 0.129 1.686 1.247
C -0.393 -0.622 -0.120
C -0.670 -1.861 -0.878
O 1.205 3.301 -0.740
H 1.548 -0.503 -0.867
O 0.107 -2.430 -1.606
H -1.625 -4.297 -1.072
H 2.524 1.843 -1.180
C 1.677 2.209 -0.570
C -2.276 -3.478 -1.364
H -3.304 -3.686 -1.090
C 1.188 1.215 0.481

O=C(O)c1nc(C(F)(F)F)c(Oc2cnn[nH]2)s1, C7H3F3N4O3S:

Vibrational wavenumbers, cm⁻¹: 2, 24, 33, 51, 75, 109, 124, 138, 185, 256, 275, 290, 309, 331, 393, 416, 441, 505, 533, 535, 561, 607, 640, 666, 672, 708, 715, 734, 757, 768, 771, 803, 805, 907, 980, 1047, 1065, 1112, 1118, 1191, 1209, 1220, 1238, 1269, 1276, 1340, 1384, 1400, 1428, 1499, 1509, 1600, 1625, 1837, 3289, 3666, 3698
Zero-point energy: 74.5 kcal/mol
Entropy at 298.15 K (vibrations below 60 cm^-1 counted as 60): 528.6 J/(mol K)
Rotational constants (GHz): 0.581, 0.272, 0.209

21
C7H3F3N4O3S
S 1.217 0.051 1.737
C -1.854 -0.998 -0.648
C 1.531 -0.190 -1.700
F -2.607 0.021 -1.061
F -2.670 -1.928 -0.155
N 2.371 0.408 -3.654
N -1.347 -0.037 1.558
C -0.365 0.308 2.341
H 0.746 1.850 -1.314
F -1.239 -1.512 -1.712
C 0.498 -0.582 0.305
C -0.867 -0.548 0.387
C 1.268 1.133 -1.920
N 2.208 -0.609 -2.779
C -0.583 0.880 3.700
O -1.867 1.014 4.029
N 1.806 1.452 -3.135
H -2.406 0.700 3.287
O 1.273 -1.070 -0.696
O 0.328 1.184 4.417
H 2.559 -1.528 -2.986

C(=C/[C@@]12CCOC[C@@H]1CCCO2)/c1c[nH]nn1, C12H17N3O2:

Vibrational wavenumbers, cm⁻¹: 34, 66, 88, 127, 156, 172, 190, 212, 241, 287, 332, 348, 386, 409, 415, 453, 473, 534, 565, 566, 588, 619, 658, 677, 710, 719, 770, 805, 844, 846, 860, 885, 918, 940, 962, 965, 979, 997, 1007, 1033, 1034, 1050, 1053, 1057, 1105, 1122, 1124, 1135, 1156, 1202, 1207, 1220, 1240, 1248, 1258, 1275, 1288, 1301, 1313, 1322, 1330, 1354, 1358, 1376, 1385, 1391, 1402, 1412, 1424, 1442, 1481, 1487, 1497, 1502, 1505, 1515, 1519, 1586, 1702, 2996, 2998, 2999, 3020, 3037, 3040, 3059, 3080, 3091, 3094, 3096, 3110, 3114, 3156, 3177, 3314, 3668
Zero-point energy: 181.9 kcal/mol
Entropy at 298.15 K (vibrations below 60 cm^-1 counted as 60): 488.1 J/(mol K)
Rotational constants (GHz): 0.899, 0.318, 0.273

34
C12H17N3O2
H -0.096 -3.241 -1.950
H -0.449 -0.916 3.401
C -0.252 -0.323 2.515
H -1.805 1.006 -3.385
H -0.172 1.816 -1.752
H -0.857 -1.918 1.366
C -0.250 -0.344 -0.057
H -0.065 2.478 1.181
H 1.997 -1.892 0.563
O -1.032 0.860 -0.117
H 0.085 -0.510 -2.896
H 1.378 0.501 -1.216
C -0.743 -1.367 -1.100
C -1.749 0.513 -2.413
N 0.766 1.225 4.090
H -1.350 -1.482 -3.154
C 0.275 2.203 2.160
C -0.473 -0.906 1.329
O 1.533 -2.178 -1.427
C 2.032 -1.351 -0.390
H -1.782 2.334 -1.243
N 1.130 2.465 4.201
N 0.833 3.062 3.036
C -0.899 -0.746 -2.486
C 1.241 -0.056 -0.289
H 3.074 -1.150 -0.632
H 1.628 0.550 0.530
C 0.239 1.008 2.842
H 0.175 -3.123 -0.205
H -2.766 0.263 -2.106
H -1.725 -1.719 -0.768
C 0.202 -2.566 -1.149
H 1.026 4.041 2.923
C -1.148 1.463 -1.399

C(=C\[C@@]12CCOC[C@@H]1CCCO2)/c1c[nH]nn1, C12H17N3O2:

Vibrational wavenumbers, cm⁻¹: 36, 50, 64, 102, 117, 159, 178, 191, 240, 269, 285, 329, 381, 395, 411, 425, 483, 497, 556, 564, 573, 619, 679, 683, 730, 737, 786, 791, 814, 860, 868, 880, 920, 934, 952, 981, 982, 1002, 1025, 1034, 1043, 1054, 1065, 1072, 1091, 1128, 1129, 1144, 1156, 1189, 1213, 1230, 1241, 1258, 1270, 1279, 1292, 1309, 1315, 1324, 1330, 1340, 1349, 1363, 1366, 1380, 1390, 1402, 1406, 1428, 1480, 1492, 1497, 1503, 1510, 1516, 1522, 1579, 1719, 2987, 2993, 3008, 3018, 3042, 3053, 3057, 3086, 3094, 3102, 3106, 3111, 3114, 3165, 3182, 3286, 3676
Zero-point energy: 181.6 kcal/mol
Entropy at 298.15 K (vibrations below 60 cm^-1 counted as 60): 501.9 J/(mol K)
Rotational constants (GHz): 0.860, 0.267, 0.229

34
C12H17N3O2
H 1.349 0.467 -2.170
N -0.549 4.677 1.823
C 0.547 -1.531 0.544
C 0.140 -2.891 -0.010
H -1.595 -3.572 -1.117
H 0.869 1.204 0.826
C 0.108 0.890 0.120
H 2.152 -0.565 1.623
H 0.694 -3.084 -0.927
C -1.074 3.000 0.535
C -0.923 1.705 -0.112
C 0.292 -0.450 -0.538
C 2.809 -0.413 -0.844
H 2.956 0.500 -0.255
H -1.916 -3.271 0.585
H -3.006 3.920 -0.151
H 3.612 -0.478 -1.575
C 1.458 -0.411 -1.532
O 2.936 -1.546 -0.003
N -0.152 3.513 1.407
C -1.844 -1.487 -0.606
H -2.730 -1.494 -1.238
H 2.183 -2.332 1.691
H -1.690 1.410 -0.818
H -2.198 5.791 1.423
H -2.092 -0.941 0.310
H 0.412 -3.679 0.695
C -2.094 3.914 0.417
N -1.724 4.928 1.229
H -0.085 -1.309 1.411
O -0.849 -0.784 -1.332
C -1.370 -2.904 -0.286
H 1.385 -1.296 -2.165
C 1.988 -1.480 1.041